Computed proton affinities (isolated molecules, 298.15 K, ±2 kJ/mol)

O=NCCB(O)O:

ion formed: atom | proton affinity (kJ/mol)
O=NCCB(O)[OH2+]: O | 750

FN1CCC(Cl)C1:

F[NH+]1CCC(Cl)C1: N | 853

FCCOc1ccccc1:

FCC[OH+]c1ccccc1: O | 794

N#Cc1ccc(F)s1:

[NH+]#Cc1ccc(F)s1: N | 800

COc1ccc(F)cc1:

C[OH+]c1ccc(F)cc1: O | 772

C#CC1CCN([N+](=O)[O-])C(=O)C1:

C#CC1CCN([N+](=O)[O-])C(=[OH+])C1: O | 865